Conformers (computed, isolated molecules, atoms numbered as in the SMILES, hydrogens last, machine-learned potential, ±0.4 kJ/mol)

C=CC[C@@H](O)CC(N)=O:

conformer: shape | relative energy (kJ/mol)
1: C1-C2-C3-C4 118°; C2-C3-C4-O5 171°; C3-C4-O5-H16 177°; C3-C4-C6-C7 177°; C4-C6-C7-N8 -155°; hydrogen bond O5-H···O9 1.97 Å | 0.00
2: C1-C2-C3-C4 118°; C2-C3-C4-O5 172°; C3-C4-O5-H16 78°; C3-C4-C6-C7 -61°; C4-C6-C7-N8 137°; hydrogen bond O5-H···O9 1.95 Å | 1.33
3: C1-C2-C3-C4 123°; C2-C3-C4-O5 61°; C3-C4-O5-H16 180°; C3-C4-C6-C7 178°; C4-C6-C7-N8 -162°; hydrogen bond O5-H···O9 1.99 Å | 1.61
4: C1-C2-C3-C4 -107°; C2-C3-C4-O5 61°; C3-C4-O5-H16 -44°; C3-C4-C6-C7 -52°; C4-C6-C7-N8 -62°; hydrogen bond N8-H···O5 2.12 Å | 1.98
5: C1-C2-C3-C4 -106°; C2-C3-C4-O5 61°; C3-C4-O5-H16 -46°; C3-C4-C6-C7 169°; C4-C6-C7-N8 39°; hydrogen bond N8-H···O5 2.03 Å | 2.11

N#CCCC(O)(O)c1ccc([N+](=O)[O-])cc1:

1: C2-C3-C4-C5 59°; C3-C4-C5-O6 45°; C4-C5-O6-H21 -178°; C4-C5-O7-H22 55°; C4-C5-C8-C9 -80° | 0.00
2: C2-C3-C4-C5 177°; C3-C4-C5-O6 -60°; C4-C5-O6-H21 -62°; C4-C5-O7-H22 -177°; C4-C5-C8-C9 69° | 4.53
3: C2-C3-C4-C5 -76°; C3-C4-C5-O6 54°; C4-C5-O6-H21 50°; C4-C5-O7-H22 180°; C4-C5-C8-C9 103° | 4.65
4: C2-C3-C4-C5 -79°; C3-C4-C5-O6 -60°; C4-C5-O6-H21 -66°; C4-C5-O7-H22 -173°; C4-C5-C8-C9 -107° | 6.04

N#Cc1cnc2ccc(/N=C\N3CC(CO)C3)cc2c1:

1: C8-C9-N10-C11 127°; N10-C11-N12-C13 -31°; C13-C14-C15-O16 -52°; C14-C15-O16-H30 177° | 0.00
2: C8-C9-N10-C11 60°; N10-C11-N12-C13 160°; C13-C14-C15-O16 -50°; C14-C15-O16-H30 -177° | 1.25
3: C8-C9-N10-C11 63°; N10-C11-N12-C13 160°; C13-C14-C15-O16 -71°; C14-C15-O16-H30 179° | 2.38
4: C8-C9-N10-C11 58°; N10-C11-N12-C13 163°; C13-C14-C15-O16 49°; C14-C15-O16-H30 177° | 3.50
5: C8-C9-N10-C11 -127°; N10-C11-N12-C13 160°; C13-C14-C15-O16 45°; C14-C15-O16-H30 72° | 4.08

C[C@@H]1C[C@H](N(N)C(=O)O)[C@@H]2C[C@H](CC[C@H]3CCCCS3)CO[C@@H]21:

1: C3-C4-N5-N6 -35°; C4-N5-N6-H31 -122°; C4-N5-C7-O8 169°; N5-C7-O9-H33 -179°; C11-C12-C13-C14 174° | 0.00
2: C3-C4-N5-N6 157°; C4-N5-N6-H31 -130°; C4-N5-C7-O8 7°; N5-C7-O9-H33 -179°; C11-C12-C13-C14 -51° | 12.09
3: C3-C4-N5-N6 164°; C4-N5-N6-H31 50°; C4-N5-C7-O8 14°; N5-C7-O9-H33 4°; C11-C12-C13-C14 -55° | 16.27
4: C3-C4-N5-N6 -33°; C4-N5-N6-H31 72°; C4-N5-C7-O8 -11°; N5-C7-O9-H33 -4°; C11-C12-C13-C14 179° | 17.56
5: C3-C4-N5-N6 -35°; C4-N5-N6-H31 124°; C4-N5-C7-O8 170°; N5-C7-O9-H33 -178°; C11-C12-C13-C14 176° | 20.16